Enthalpies of isomers (computed, isolated molecules, 298.15 K)

C8H12O4S (±0.01 eV):

| isomer | relative enthalpy (eV) |
| --- | --- |
| CS(=O)(=O)[C@H]1C[C@H](C2CC2)OC1=O | 0.000 |
| CS(=O)(=O)[C@H]1C[C@@H](C2CC2)OC1=O | 0.036 |

C17H22N2S (±0.013 eV):

| isomer | relative enthalpy (eV) |
| --- | --- |
| c1cc(NC[C@H]2CC[C@@H]3CCC[C@H]3C2)c2cnsc2c1 | 0.000 |
| c1cc(NC[C@H]2CC[C@@H]3CCC[C@@H]3C2)c2cnsc2c1 | 0.027 |
| c1cc(NC[C@H]2CC[C@H]3CCC[C@@H]3C2)c2cnsc2c1 | 0.073 |
| c1cc(NC[C@H]2CC[C@H]3CCC[C@H]3C2)c2cnsc2c1 | 0.156 |

C15H26 (±0.03 eV):

| isomer | relative enthalpy (eV) |
| --- | --- |
| C1CC[C@H]2[C@H](C1)CCC[C@H]1CCCC[C@@H]12 | 0.000 |
| C1CC[C@H]2CC[C@H]3CCC[C@@H]3CC[C@@H]2C1 | 0.278 |
| C1CC[C@H]2CCC[C@@H]3CCC[C@H]3[C@H]2CC1 | 0.428 |
| CC(C)(C)[C@H]1CC[C@]23CC[C@H]2CC[C@H]3C1 | 0.732 |
| CC(C)(C)[C@H]1CC[C@H]2[C@@H]3CCCCC[C@@]321 | 0.988 |

C14H15Cl (±0.011 eV):

| isomer | relative enthalpy (eV) |
| --- | --- |
| CC#C[C@H]1CC[C@@H](c2ccc(Cl)cc2)C1 | 0.000 |
| CC#C[C@H]1CC[C@H](c2ccc(Cl)cc2)C1 | 0.023 |

C20H35NO3 (±0.04 eV):

| isomer | relative enthalpy (eV) |
| --- | --- |
| CC(=O)N[C@]1(C(C)(C)C)OCC[C@H]2C[C@@H]3OCCC[C@H]3CCC[C@@H]21 | 0.000 |
| C1CC[C@H]2[C@H](C1)COC[C@@H]2CO[C@@H]1CCOC[C@@H]2CCNC[C@H]2C1 | 0.917 |

C7H14O2S (±0.009 eV):

| isomer | relative enthalpy (eV) |
| --- | --- |
| C[S@](=O)[C@@H]1CC[C@@H](O)CC1 | 0.000 |
| C[S@](=O)[C@@H]1CC[C@H](O)CC1 | 0.005 |

C8H12O2S (±0.02 eV):

| isomer | relative enthalpy (eV) |
| --- | --- |
| C=C(C)CC(=S)OCC(C)=O | 0.000 |
| CC#CCOC(=S)CCOC | 1.749 |

C12H16BN3O3 (±0.04 eV):

| isomer | relative enthalpy (eV) |
| --- | --- |
| CC(=O)N/C(=N\C1(C)CC1)c1cc(B(O)O)ccn1 | 0.000 |
| C[C@H](c1cccnn1)c1ncc([C@H](C)CB(O)O)o1 | 0.401 |